# Bond lengths and angles of CC(=O)c1cccc([C@H](C)[C@H]2CC[C@@H]3NCC[C@@H]23)c1, calculated (isolated molecules, atoms numbered as in the SMILES, hydrogens last)

bond: length (Å)
C1-C2: 1.508
C2=O3: 1.215
C2-C4: 1.495
C4:C5: 1.394
C5:C6: 1.391
C6:C7: 1.389
C7:C8: 1.398
C8-C9: 1.513
C9-C10: 1.531
C9-C11: 1.533
C11-C12: 1.569
C12-C13: 1.546
C13-C14: 1.514
C14-N15: 1.453
N15-C16: 1.493
C16-C17: 1.549
C17-C18: 1.522
C8:C19: 1.390
C19:C4: 1.396
C18-C11: 1.537
C18-C14: 1.513

angle: value (degrees)
C1-C2-O3: 120.8
C1-C2-C4: 118.5
O3-C2-C4: 120.7
C2-C4-C5: 122.1
C2-C4-C19: 118.4
C5-C4-C19: 119.5
C4-C5-C6: 119.6
C5-C6-C7: 120.2
C6-C7-C8: 121.0
C7-C8-C9: 121.4
C7-C8-C19: 118.2
C9-C8-C19: 120.4
C8-C9-C10: 109.0
C8-C9-C11: 112.9